Calculated isomers (gas phase, 298.15 K)

C9H10F3NO2 (±0.7 kcal/mol):

| isomer | enthalpy above the lowest of these (kcal/mol) |
| --- | --- |
| N[C@@H](COc1ccccc1)OC(F)(F)F | 7.2 |
| Nc1ccc([C@@H](O)COC(F)(F)F)cc1 | 0.0 |

C20H30N2O (±1 kcal/mol):

| isomer | enthalpy above the lowest of these (kcal/mol) |
| --- | --- |
| C(#CN1CC[C@@]2(/C=C/[C@H]3CCOC3)CN[C@@H]12)C1CCCCCC1 | 100.8 |
| CO[C@@H]1CC[C@H]2CCC[C@@H](N(C)c3cccnc3)[C@@]23CCC[C@@H]13 | 26.0 |
| CC(=O)c1cnnc(CCCC2CC[C@@H]3CCCC[C@H]3CC2)c1 | 25.2 |
| C[C@@H](C/C=N\c1ccccc1)[C@@H]1[C@@H](CO)CC[C@H]2CCCN[C@H]21 | 20.2 |
| CCc1cccnc1C(=O)[C@@]1(C(C)C)CC[C@H]2CCCN[C@@H]2C1 | 4.6 |
| CC(C)(C)c1c(C(=O)N[C@@H]2CCCCN2)ccc2c1CCCC2 | 0.0 |

C13H21BrClFN2O2 (±0.3 kcal/mol):

| isomer | enthalpy above the lowest of these (kcal/mol) |
| --- | --- |
| COC(=O)[C@@H]1CN[C@@]2(C(C)C)N[C@@H](Br)[C@@H](F)C[C@]2(Cl)C1 | 9.7 |
| COC(=O)[C@@H]1CN[C@@]2(C(C)C)N[C@H](Br)[C@H](F)C[C@]2(Cl)C1 | 5.8 |
| COC(=O)[C@@H]1CN[C@@]2(C(C)C)N[C@@H](Br)[C@H](F)C[C@]2(Cl)C1 | 5.4 |
| COC(=O)[C@@H]1CN[C@@]2(C(C)C)N[C@H](Br)[C@@H](F)C[C@@]2(Cl)C1 | 0.0 |

C5H10ClNO (±0.18 kcal/mol):

| isomer | enthalpy above the lowest of these (kcal/mol) |
| --- | --- |
| CN(/C=C\Cl)CCO | 1.9 |
| CN(/C=C/Cl)CCO | 0.0 |